Geometry and vibrations, computed (isolated molecules, Å, at the energy minimum)

**C[S@](=O)/C=C/C=C\C=C\Oc1ccccc1, C13H14O2S**

30
C[S@](=O)/C=C/C=C\C=C\Oc1ccccc1
C 5.908 0.997 2.351
S 4.614 -0.064 3.013
O 4.362 -1.108 1.994
C 3.305 1.121 2.888
C 2.268 0.867 2.079
C 1.116 1.734 1.954
C 0.085 1.531 1.104
C -0.052 0.433 0.176
C -1.118 0.341 -0.630
O -1.200 -0.636 -1.573
C -2.454 -0.998 -2.004
C -2.548 -1.468 -3.309
C -3.779 -1.883 -3.795
C -4.912 -1.827 -2.987
C -4.802 -1.360 -1.684
C -3.572 -0.947 -1.180
H 5.632 1.271 1.335
H 6.827 0.416 2.359
H 6.014 1.878 2.983
H 3.369 1.983 3.542
H 2.322 -0.045 1.495
H 1.090 2.608 2.592
H -0.719 2.258 1.107
H 0.714 -0.327 0.106
H -1.933 1.056 -0.619
H -1.658 -1.497 -3.920
H -3.855 -2.246 -4.810
H -5.869 -2.149 -3.370
H -5.674 -1.324 -1.046
H -3.481 -0.614 -0.156

Vibrational wavenumbers, cm⁻¹: 18, 29, 34, 54, 72, 115, 146, 171, 184, 220, 236, 253, 278, 312, 321, 378, 396, 420, 455, 500, 520, 543, 600, 624, 657, 692, 704, 758, 769, 782, 829, 837, 841, 867, 913, 940, 950, 973, 981, 984, 1001, 1010, 1018, 1044, 1050, 1098, 1116, 1156, 1164, 1173, 1189, 1210, 1264, 1274, 1284, 1320, 1327, 1330, 1348, 1356, 1449, 1453, 1471, 1492, 1529, 1609, 1641, 1647, 1664, 1700, 3043, 3149, 3151, 3159, 3161, 3168, 3170, 3175, 3186, 3194, 3199, 3204, 3210, 3215
Zero-point energy: 6.455 eV
Entropy at 298.15 K (vibrations below 60 cm^-1 counted as 60): 540.1 J/(mol K)
Rotational constants (GHz): 1.464, 0.120, 0.115

**C[S@](=O)/C=C/C=C\C=C/c1ccc(Cl)cc1, C13H13ClOS**

29
C[S@](=O)/C=C/C=C\C=C/c1ccc(Cl)cc1
C -0.600 1.141 5.833
S 1.012 1.014 5.043
O 1.231 2.282 4.311
C 0.544 -0.208 3.849
C 0.609 0.095 2.547
C 0.315 -0.853 1.494
C 0.350 -0.588 0.169
C 0.744 0.674 -0.423
C 0.676 0.986 -1.733
C 0.103 0.173 -2.814
C 0.732 0.161 -4.063
C 0.236 -0.598 -5.113
C -0.920 -1.344 -4.920
Cl -1.545 -2.298 -6.221
C -1.586 -1.325 -3.703
C -1.074 -0.566 -2.659
H -1.322 1.463 5.086
H -0.505 1.881 6.623
H -0.871 0.174 6.255
H 0.292 -1.189 4.233
H 0.895 1.111 2.299
H 0.041 -1.854 1.808
H 0.100 -1.393 -0.509
H 1.180 1.415 0.234
H 1.109 1.930 -2.042
H 1.630 0.745 -4.209
H 0.734 -0.614 -6.071
H -2.499 -1.890 -3.581
H -1.612 -0.525 -1.723

Vibrational wavenumbers, cm⁻¹: 17, 29, 38, 60, 74, 119, 130, 181, 199, 204, 234, 270, 290, 316, 323, 362, 374, 400, 419, 478, 493, 555, 566, 639, 649, 691, 700, 739, 762, 787, 801, 816, 842, 849, 866, 950, 970, 971, 975, 988, 996, 1016, 1024, 1034, 1116, 1121, 1123, 1143, 1194, 1198, 1217, 1250, 1279, 1310, 1320, 1329, 1335, 1401, 1428, 1453, 1472, 1474, 1529, 1594, 1612, 1643, 1658, 1670, 3043, 3151, 3154, 3158, 3159, 3171, 3173, 3181, 3184, 3190, 3196, 3213, 3214
Zero-point energy: 6.091 eV
Entropy at 298.15 K (vibrations below 60 cm^-1 counted as 60): 542.9 J/(mol K)
Rotational constants (GHz): 1.638, 0.103, 0.099